## Conformers of C=C(C)CN(C=O)COc1ccccc1 (computed, gas phase, atoms numbered as in the SMILES, hydrogens last, ±0.4 kJ/mol)

conformer	shape	energy above the lowest (kJ/mol)
1	C1-C2-C4-N5 10°; C2-C4-N5-C6 -95°; C4-N5-C6-O7 177°; C4-N5-C8-O9 60°; N5-C8-O9-C10 73°	0.0
2	C1-C2-C4-N5 125°; C2-C4-N5-C6 101°; C4-N5-C6-O7 179°; C4-N5-C8-O9 61°; N5-C8-O9-C10 68°	0.7
3	C1-C2-C4-N5 117°; C2-C4-N5-C6 115°; C4-N5-C6-O7 -5°; C4-N5-C8-O9 -73°; N5-C8-O9-C10 175°	3.5
4	C1-C2-C4-N5 121°; C2-C4-N5-C6 107°; C4-N5-C6-O7 2°; C4-N5-C8-O9 86°; N5-C8-O9-C10 -173°	5.8
5	C1-C2-C4-N5 117°; C2-C4-N5-C6 123°; C4-N5-C6-O7 176°; C4-N5-C8-O9 -66°; N5-C8-O9-C10 173°	7.8